Computed vibrations (gas phase, harmonic)

CC(C)[C@H](N)CCl, C5H12ClN:

Harmonic vibrations (cm^-1): 84, 111, 176, 219, 243, 277, 295, 310, 336, 416, 477, 598, 758, 818, 858, 910, 930, 971, 986, 1014, 1072, 1130, 1174, 1200, 1215, 1279, 1283, 1351, 1361, 1389, 1407, 1422, 1427, 1480, 1496, 1504, 1516, 1522, 1663, 2969, 3020, 3030, 3041, 3094, 3105, 3111, 3113, 3127, 3165, 3503, 3584
Zero-point energy: 106.6 kcal/mol
Entropy at 298.15 K (vibrations below 60 cm^-1 counted as 60): 382.6 J/(mol K)
Rotational constants (GHz): 4.296, 1.061, 0.984

CNc1[nH]nnc1Cl, C3H5ClN4:

Harmonic vibrations (cm^-1): 61, 153, 183, 232, 259, 337, 448, 502, 532, 598, 697, 708, 748, 995, 1039, 1066, 1143, 1162, 1203, 1255, 1287, 1389, 1442, 1471, 1506, 1526, 1540, 1674, 3014, 3089, 3150, 3597, 3675
Zero-point energy: 59.6 kcal/mol
Entropy at 298.15 K (vibrations below 60 cm^-1 counted as 60): 365.9 J/(mol K)
Rotational constants (GHz): 2.450, 1.543, 0.960

CS(=O)(=O)[C@H]1CCOCN1, C5H11NO3S:

Harmonic vibrations (cm^-1): 71, 108, 153, 184, 248, 260, 275, 313, 354, 404, 473, 494, 507, 550, 620, 776, 795, 861, 863, 926, 954, 975, 981, 1009, 1068, 1107, 1116, 1148, 1180, 1202, 1223, 1276, 1288, 1333, 1348, 1355, 1370, 1382, 1392, 1421, 1457, 1467, 1484, 1502, 1504, 1516, 2985, 3008, 3044, 3060, 3065, 3119, 3123, 3145, 3171, 3184, 3493
Zero-point energy: 109.6 kcal/mol
Entropy at 298.15 K (vibrations below 60 cm^-1 counted as 60): 405.0 J/(mol K)
Rotational constants (GHz): 2.408, 0.796, 0.703